Binding of pairs of molecules, calculated (isolated molecules, best geometry found, against the relaxed molecules far apart, from a machine-learned potential, ±0.4 kJ/mol):

pair: interaction energy (kJ/mol) | closest contact
S[C@@H]1COCO1 with OC=O: -41.7 | O···H 1.76 Å
C[SiH2][S@@](C)=O with C#C: -22.5 | O···H 2.06 Å
OCCBr with CBr: -17.9 | O···H 2.33 Å
FC[C@@H]1C=N1 with ClC(Cl)Cl: -19.4 | F···H 2.17 Å
CP(C)/C=C/Cl with COC: -16.3 | H···O 2.39 Å
C/C=C/[S@@](C)=O with ClC(Cl)Cl: -16.4 | O···Cl 2.96 Å
C=CC[C@@H](C)Br with C=O: -11.1 | H···O 2.61 Å
N/C=C/C=C/Br with CCO: -24.4 | H···O 2.01 Å